Conformers (computed, gas phase, atoms numbered as in the SMILES, hydrogens last, machine-learned potential, ±0.4 kJ/mol)

C=C[C@@H](OC(=O)COC(C)=O)C(C)C:

conformer	shape	relative energy (kJ/mol)
1	C1-C2-C3-O4 2°; C2-C3-O4-C5 -129°; C3-O4-C5-O6 2°; O4-C5-C7-O8 5°; C5-C7-O8-C9 73°	0.0
2	C1-C2-C3-O4 120°; C2-C3-O4-C5 -128°; C3-O4-C5-O6 1°; O4-C5-C7-O8 2°; C5-C7-O8-C9 75°	2.4
3	C1-C2-C3-O4 -3°; C2-C3-O4-C5 -153°; C3-O4-C5-O6 2°; O4-C5-C7-O8 169°; C5-C7-O8-C9 -69°	2.6
4	C1-C2-C3-O4 131°; C2-C3-O4-C5 -154°; C3-O4-C5-O6 3°; O4-C5-C7-O8 8°; C5-C7-O8-C9 71°	2.6
5	C1-C2-C3-O4 -1°; C2-C3-O4-C5 -151°; C3-O4-C5-O6 0°; O4-C5-C7-O8 -176°; C5-C7-O8-C9 73°	4.1

C#CCCC(=O)O/N=C/Cc1ccccc1:

conformer	shape	relative energy (kJ/mol)
1	C2-C3-C4-C5 180°; C3-C4-C5-O6 2°; C4-C5-O7-N8 179°; C5-O7-N8-C9 178°; N8-C9-C10-C11 114°	0.0
2	C2-C3-C4-C5 179°; C3-C4-C5-O6 -2°; C4-C5-O7-N8 175°; C5-O7-N8-C9 171°; N8-C9-C10-C11 114°	0.1
3	C2-C3-C4-C5 -179°; C3-C4-C5-O6 -1°; C4-C5-O7-N8 2°; C5-O7-N8-C9 -176°; N8-C9-C10-C11 120°	0.4
4	C2-C3-C4-C5 69°; C3-C4-C5-O6 29°; C4-C5-O7-N8 -178°; C5-O7-N8-C9 177°; N8-C9-C10-C11 115°	3.1